Bonds broken and formed, calculated (gas phase, 298.15 K, bond dissociation enthalpies in kJ/mol, from a machine-learned potential, ±2 kJ/mol):

CSCOc1ccccc1 + methane, C → CSCOc1cccc(C)c1 + hydrogen, [H][H]; broken C-H in CSCOc1ccccc1 470.6, C-H in methane, C 438.0; formed C-C in CSCOc1cccc(C)c1 431.3, H-H in hydrogen, [H][H] 435.4; ΔH 908.6 - 866.7 = 41.9 kJ/mol

OCc1cnc(S)nc1 + hydrogen bromide, Br → OCc1cnc(Br)nc1 + hydrogen sulfide, S; broken C-S in OCc1cnc(S)nc1 365.7, Br-H in hydrogen bromide, Br 364.7; formed C-Br in OCc1cnc(Br)nc1 325.6, S-H in hydrogen sulfide, S 380.5; ΔH 730.4 - 706.1 = 24.3 kJ/mol

O=[N+]([O-])C=Cc1cccs1 + water, O → 2-hydroxythiophene, Oc1cccs1 + C=C[N+](=O)[O-]; broken C-C in O=[N+]([O-])C=Cc1cccs1 526.9, O-H in water, O 496.4; formed C-O in 2-hydroxythiophene, Oc1cccs1 462.6, C-H in C=C[N+](=O)[O-] 476.5; ΔH 1023.3 - 939.1 = 84.2 kJ/mol